Distorted molecules, calculated positions (Å), relaxed positions (Å), forces (eV/Å, ±0.009) and work on the way back, half of force times distance (eV). Atoms in the order of the SMILES, hydrogens last

COC[C@@H]1CC[C@H](CC(C)=O)C1=O:

atom  x (Å)   y (Å)   z (Å)   x0 (Å)  y0 (Å)  z0 (Å)  Fx (eV/Å)  Fy (eV/Å)  Fz (eV/Å)  work (eV)
C1    -0.555  -1.982  2.988   -0.558  -1.939  2.953   -0.121     0.669      -1.111     0.034
O2    -0.076  -1.579  1.705   -0.078  -1.580  1.677   -0.234     -0.615     -0.343     0.005
C3    -0.811  -2.214  0.628   -0.799  -2.233  0.651   1.142      0.694      1.490      0.017
C4    -0.225  -1.788  -0.665  -0.292  -1.719  -0.681  -2.758     2.689      -0.570     0.190
C5    1.236   -1.871  -0.845  1.229   -1.831  -0.870  0.850      0.451      -1.909     0.030
C6    1.758   -0.453  -0.564  1.783   -0.433  -0.547  2.750      0.343      -0.222     0.036
C7    0.712   0.540   -1.064  0.714   0.518   -1.080  0.207      -1.983     1.508      0.010
C8    0.749   1.912   -0.520  0.688   1.927   -0.521  -3.110     0.598      0.619      0.099
C9    -0.279  2.815   -1.263  -0.258  2.821   -1.306  0.947      0.966      -4.086     0.101
C10   -1.131  3.791   -0.519  -1.130  3.752   -0.515  0.452      -1.477     2.551      0.034
O11   -0.303  2.845   -2.532  -0.276  2.784   -2.517  0.156      -0.631     3.500      0.048
C12   -0.573  -0.254  -0.756  -0.575  -0.220  -0.777  -0.188     0.856      -0.672     0.022
O13   -1.667  0.256   -0.581  -1.647  0.297   -0.574  0.998      -0.730     0.019      -0.005
H14   0.001   -1.423  3.706   0.041   -1.409  3.686   0.526      0.228      0.505      0.007
H15   -0.432  -3.039  3.145   -0.464  -3.016  3.119   -0.019     -0.491     0.079      -0.006
H16   -1.591  -1.678  3.089   -1.609  -1.657  3.069   -0.406     -0.211     0.069      0.001
H17   -0.668  -3.258  0.642   -0.655  -3.318  0.724   -0.091     -1.624     0.690      0.076
H18   -1.845  -1.946  0.744   -1.868  -2.013  0.742   -0.565     0.031      -0.310     0.006
H19   -0.871  -2.229  -1.424  -0.850  -2.229  -1.468  0.317      -0.301     -0.249     0.009
H20   1.489   -2.103  -1.905  1.456   -2.083  -1.906  -0.269     -0.119     0.681      0.003
H21   1.611   -2.649  -0.224  1.663   -2.601  -0.235  0.824      -0.381     0.529      0.009
H22   2.827   -0.219  -0.975  2.759   -0.256  -0.996  -1.939     -0.626     0.232      0.075
H23   1.926   -0.378  0.482   1.870   -0.317  0.534   -0.255     0.278      1.147      0.045
H24   0.899   0.589   -2.082  0.788   0.575   -2.173  -0.304     0.060      -2.367     0.124
H25   0.417   1.884   0.517   0.411   1.908   0.534   0.235      0.061      0.267      0.002
H26   1.686   2.380   -0.567  1.682   2.377   -0.596  1.381      0.570      -0.221     0.000
H27   -1.765  3.114   0.113   -1.828  3.152   0.069   0.103      0.747      -0.397     0.020
H28   -0.541  4.374   0.235   -0.527  4.329   0.187   -0.320     -0.408     -0.751     0.025
H29   -1.730  4.423   -1.123  -1.674  4.416   -1.180  -0.308     0.355      -0.676     0.009

Sum of the work: 1.026 eV. Energy above the relaxed shape: 1.037 eV

CC(=O)O[C@@H](Cc1ccc(N)cc1)C(F)F:

atom  x (Å)   y (Å)   z (Å)   x0 (Å)  y0 (Å)  z0 (Å)  Fx (eV/Å)  Fy (eV/Å)  Fz (eV/Å)  work (eV)
C1    -0.313  3.519   -0.090  -0.252  3.564   0.062   1.573      2.361      11.294     0.959
C2    -0.829  2.445   0.900   -0.776  2.460   0.928   4.641      -0.546     -3.608     0.068
O3    -1.877  2.422   1.355   -1.887  2.386   1.384   -3.832     -0.413     2.414      0.062
O4    0.146   1.351   1.048   0.179   1.526   1.137   1.393      8.180      -3.652     0.576
C5    -0.151  0.375   1.786   -0.228  0.358   1.860   -5.122     -6.071     3.627      0.383
C6    0.738   -0.813  1.377   0.696   -0.774  1.445   -1.350     -0.895     5.919      0.212
C7    0.510   -1.090  0.052   0.488   -1.152  0.005   -2.509     -2.743     -10.128    0.351
C8    -0.623  -1.912  -0.507  -0.497  -2.069  -0.357  1.425      -1.103     8.022      0.778
C9    -0.861  -2.390  -1.759  -0.735  -2.389  -1.686  3.487      2.918      -1.367     0.171
C10   0.015   -1.816  -2.756  0.016   -1.793  -2.701  -2.916     -1.874     1.134      0.008
N11   -0.307  -2.120  -4.121  -0.259  -2.065  -4.044  4.969      5.870      0.216      0.289
C12   1.020   -0.917  -2.270  1.006   -0.874  -2.348  -2.544     -3.156     -19.852    0.724
C13   1.290   -0.552  -1.200  1.233   -0.563  -1.014  2.542      3.767      21.571     1.913
C14   -0.188  0.647   3.305   -0.165  0.664   3.343   1.751      1.826      0.206      0.040
F15   -0.608  -0.350  4.079   -0.636  -0.408  4.030   -0.602     -0.518     -0.407     0.033
F16   1.109   0.905   3.745   1.119   0.864   3.736   -0.013     -0.163     -0.348     0.005
H17   -0.930  4.376   -0.026  -1.000  4.344   -0.023  -0.863     0.511      -0.215     0.022
H18   -0.114  3.206   -0.937  -0.016  3.162   -0.921  1.844      -3.094     -8.035     0.094
H19   0.707   3.860   0.484   0.667   3.962   0.487   -2.092     -0.717     -1.750     0.003
H20   -1.275  0.131   1.535   -1.265  0.129   1.618   1.584      -0.399     0.777      0.041
H21   1.719   -0.514  1.645   1.726   -0.463  1.618   1.249      0.176      -0.114     0.010
H22   0.482   -1.715  2.149   0.493   -1.625  2.094   0.470      1.871      -1.964     0.141
H23   -1.160  -2.578  0.504   -1.090  -2.548  0.414   1.076      2.107      -3.140     0.211
H24   -1.569  -3.131  -1.865  -1.508  -3.103  -1.942  -1.420     -1.284     -0.809     -0.030
H25   -0.590  -2.988  -4.314  -0.684  -2.963  -4.202  -1.279     -4.011     -0.454     -0.015
H26   0.558   -1.871  -4.725  0.524   -1.923  -4.660  -2.185     -0.697     1.125      0.092
H27   1.572   -0.355  -3.171  1.596   -0.403  -3.123  -0.841     -1.457     1.600      0.063
H28   2.076   0.036   -0.683  2.004   0.154   -0.760  -0.049     0.174      -1.840     0.083
H29   -0.698  1.593   3.555   -0.750  1.539   3.618   -0.388     -0.620     -0.222     0.020

Sum of the work: 7.306 eV. Energy above the relaxed shape: 7.114 eV

C#CCC[C@@H](OC(C)=O)C1CC1:

atom  x (Å)   y (Å)   z (Å)   x0 (Å)  y0 (Å)  z0 (Å)  Fx (eV/Å)  Fy (eV/Å)  Fz (eV/Å)  work (eV)
C1    1.041   -2.491  2.378   1.041   -2.491  2.378   -0.004     0.001      -0.008     0.000
C2    0.421   -2.518  1.345   0.421   -2.518  1.345   0.002      0.003      0.006      0.000
C3    -0.340  -2.501  0.097   -0.340  -2.501  0.097   -0.038     -0.002     -0.016     0.000
C4    -1.221  -1.257  -0.036  -1.221  -1.257  -0.036  0.045      -0.008     0.020      0.000
C5    -0.441  0.042   0.009   -0.441  0.042   0.009   -0.136     -0.078     0.187      0.000
O6    0.492   -0.009  -1.098  0.492   -0.009  -1.098  -0.065     0.057      0.031      0.000
C7    1.690   0.578   -0.914  1.690   0.578   -0.914  0.015      -0.020     -0.061     0.000
C8    2.549   0.410   -2.133  2.549   0.410   -2.133  -0.010     -0.001     -0.008     0.000
O9    2.024   1.142   0.095   2.024   1.142   0.095   0.001      0.034      0.049      0.000
C10   -1.334  1.237   -0.124  -1.334  1.237   -0.124  -0.653     0.582      0.387      0.000
C11   -2.034  1.822   1.124   -1.952  1.795   1.128   6.009      -2.163     0.469      0.277
C12   -0.888  2.569   0.404   -0.888  2.569   0.404   -0.999     -0.227     0.062      0.000
H13   1.596   -2.475  3.282   1.596   -2.475  3.282   0.003      0.000      0.008      0.000
H14   0.352   -2.546  -0.744  0.352   -2.546  -0.744  0.010      -0.002     -0.004     0.000
H15   -0.964  -3.394  0.045   -0.964  -3.394  0.045   0.013      0.004      0.003      0.000
H16   -1.952  -1.234  0.773   -1.952  -1.234  0.773   0.000      0.003      -0.003     0.000
H17   -1.770  -1.309  -0.977  -1.770  -1.309  -0.977  -0.009     -0.002     -0.010     0.000
H18   0.137   0.110   0.932   0.137   0.110   0.932   -0.007     -0.003     -0.013     0.000
H19   2.774   -0.645  -2.271  2.774   -0.645  -2.271  -0.002     -0.009     -0.004     0.000
H20   3.469   0.968   -2.006  3.469   0.968   -2.006  0.011      0.010      0.003      0.000
H21   2.014   0.754   -3.016  2.014   0.754   -3.016  0.000      -0.001     0.011      0.000
H22   -1.948  1.241   -1.015  -1.948  1.241   -1.015  0.092      0.014      -0.119     0.000
H23   -2.971  2.147   1.076   -2.971  2.147   1.076   -3.546     1.260      -0.262     0.000
H24   -1.679  1.328   2.063   -1.679  1.328   2.063   -0.741     0.576      -0.819     0.000
H25   0.094   2.614   0.849   0.094   2.614   0.849   -0.095     -0.024     0.199      0.000
H26   -1.190  3.449   -0.142  -1.190  3.449   -0.142  0.104      -0.003     -0.109     0.000

Sum of the work: 0.277 eV. Energy above the relaxed shape: 0.261 eV